Isomers of C5H7F2NO, calculated (isolated molecules, 298.15 K, from a machine-learned potential, ±0.8 kJ/mol):

| isomer | enthalpy above the lowest of these (kJ/mol) |
| --- | --- |
| NC(=O)[C@H]1C[C@@H]1C(F)F | 0.0 |
| NC(=O)[C@H]1C[C@H]1C(F)F | 4.2 |